Bond lengths and angles, calculated (gas phase, atoms numbered as in the SMILES, hydrogens last)

FC(F)(F)O[C@@H]1C=CCC[C@H]1Br

| bond | length (Å) |
| --- | --- |
| F1-C2 | 1.338 |
| C2-F3 | 1.341 |
| C2-F4 | 1.320 |
| C2-O5 | 1.337 |
| O5-C6 | 1.460 |
| C6-C7 | 1.494 |
| C7=C8 | 1.334 |
| C8-C9 | 1.497 |
| C9-C10 | 1.522 |
| C10-C11 | 1.515 |
| C11-Br12 | 1.956 |
| C11-C6 | 1.523 |

| angle | value (degrees) |
| --- | --- |
| F1-C2-F3 | 106.3 |
| F1-C2-F4 | 108.3 |
| F1-C2-O5 | 112.5 |
| F3-C2-F4 | 108.3 |
| F3-C2-O5 | 112.8 |
| F4-C2-O5 | 108.5 |
| C2-O5-C6 | 115.2 |
| O5-C6-C7 | 107.1 |
| O5-C6-C11 | 107.3 |
| C7-C6-C11 | 113.3 |
| C6-C7-C8 | 122.9 |
| C7-C8-C9 | 123.8 |
| C8-C9-C10 | 111.9 |
| C9-C10-C11 | 111.9 |

FC(F)(F)O[C@@H]1C=CCC[C@@H]1Cc1ccccc1

| bond | length (Å) |
| --- | --- |
| F1-C2 | 1.326 |
| C2-F3 | 1.340 |
| C2-F4 | 1.339 |
| C2-O5 | 1.333 |
| O5-C6 | 1.462 |
| C6-C7 | 1.501 |
| C7=C8 | 1.334 |
| C8-C9 | 1.499 |
| C9-C10 | 1.523 |
| C10-C11 | 1.524 |
| C11-C12 | 1.531 |
| C12-C13 | 1.505 |
| C13:C14 | 1.397 |
| C14:C15 | 1.390 |
| C15:C16 | 1.392 |
| C16:C17 | 1.390 |
| C17:C18 | 1.392 |
| C11-C6 | 1.522 |
| C18:C13 | 1.394 |

| angle | value (degrees) |
| --- | --- |
| F1-C2-F3 | 107.6 |
| F1-C2-F4 | 108.0 |
| F1-C2-O5 | 108.2 |
| F3-C2-F4 | 106.3 |
| F3-C2-O5 | 113.3 |
| F4-C2-O5 | 113.2 |
| C2-O5-C6 | 117.6 |
| O5-C6-C7 | 111.5 |
| O5-C6-C11 | 105.8 |
| C7-C6-C11 | 112.0 |
| C6-C7-C8 | 122.5 |
| C7-C8-C9 | 123.9 |
| C8-C9-C10 | 111.9 |
| C9-C10-C11 | 110.7 |

FC(F)(F)O[C@@H]1C=CCC[C@@H]1Cl

| bond | length (Å) |
| --- | --- |
| F1-C2 | 1.320 |
| C2-F3 | 1.336 |
| C2-F4 | 1.343 |
| C2-O5 | 1.336 |
| O5-C6 | 1.449 |
| C6-C7 | 1.501 |
| C7=C8 | 1.334 |
| C8-C9 | 1.499 |
| C9-C10 | 1.527 |
| C10-C11 | 1.515 |
| C11-Cl12 | 1.782 |
| C11-C6 | 1.519 |

| angle | value (degrees) |
| --- | --- |
| F1-C2-F3 | 108.4 |
| F1-C2-F4 | 108.3 |
| F1-C2-O5 | 108.4 |
| F3-C2-F4 | 106.2 |
| F3-C2-O5 | 113.0 |
| F4-C2-O5 | 112.4 |
| C2-O5-C6 | 115.5 |
| O5-C6-C7 | 109.2 |
| O5-C6-C11 | 108.1 |
| C7-C6-C11 | 110.3 |
| C6-C7-C8 | 122.3 |
| C7-C8-C9 | 123.9 |
| C8-C9-C10 | 112.3 |
| C9-C10-C11 | 108.9 |

FC(F)(F)O[C@@H]1C=CCC[C@@H]1[SiH3]

| bond | length (Å) |
| --- | --- |
| F1-C2 | 1.341 |
| C2-F3 | 1.321 |
| C2-F4 | 1.341 |
| C2-O5 | 1.333 |
| O5-C6 | 1.468 |
| C6-C7 | 1.499 |
| C7=C8 | 1.334 |
| C8-C9 | 1.499 |
| C9-C10 | 1.522 |
| C10-C11 | 1.532 |
| C11-Si12 | 1.884 |
| C11-C6 | 1.522 |

| angle | value (degrees) |
| --- | --- |
| F1-C2-F3 | 108.0 |
| F1-C2-F4 | 106.0 |
| F1-C2-O5 | 112.7 |
| F3-C2-F4 | 108.3 |
| F3-C2-O5 | 108.7 |
| F4-C2-O5 | 113.0 |
| C2-O5-C6 | 115.9 |
| O5-C6-C7 | 109.2 |
| O5-C6-C11 | 107.1 |
| C7-C6-C11 | 113.3 |
| C6-C7-C8 | 122.7 |
| C7-C8-C9 | 123.7 |
| C8-C9-C10 | 111.3 |
| C9-C10-C11 | 110.6 |

FC(F)(F)O[C@@H]1C=CCC[C@H]1[SiH3]

| bond | length (Å) |
| --- | --- |
| F1-C2 | 1.342 |
| C2-F3 | 1.342 |
| C2-F4 | 1.320 |
| C2-O5 | 1.333 |
| O5-C6 | 1.456 |
| C6-C7 | 1.500 |
| C7=C8 | 1.333 |
| C8-C9 | 1.500 |
| C9-C10 | 1.525 |
| C10-C11 | 1.534 |
| C11-Si12 | 1.882 |
| C11-C6 | 1.522 |

| angle | value (degrees) |
| --- | --- |
| F1-C2-F3 | 106.1 |
| F1-C2-F4 | 108.3 |
| F1-C2-O5 | 112.9 |
| F3-C2-F4 | 108.1 |
| F3-C2-O5 | 112.6 |
| F4-C2-O5 | 108.7 |
| C2-O5-C6 | 115.6 |
| O5-C6-C7 | 108.8 |
| O5-C6-C11 | 107.1 |
| C7-C6-C11 | 112.6 |
| C6-C7-C8 | 122.7 |
| C7-C8-C9 | 123.5 |
| C8-C9-C10 | 111.6 |
| C9-C10-C11 | 111.0 |

FC(F)(F)O[C@@H]1C=CCC[C@@H]1c1ccncc1

| bond | length (Å) |
| --- | --- |
| F1-C2 | 1.338 |
| C2-F3 | 1.342 |
| C2-F4 | 1.321 |
| C2-O5 | 1.334 |
| O5-C6 | 1.458 |
| C6-C7 | 1.499 |
| C7=C8 | 1.334 |
| C8-C9 | 1.499 |
| C9-C10 | 1.523 |
| C10-C11 | 1.527 |
| C11-C12 | 1.506 |
| C12:C13 | 1.392 |
| C13:C14 | 1.389 |
| C14:N15 | 1.335 |
| N15:C16 | 1.334 |
| C16:C17 | 1.390 |
| C11-C6 | 1.529 |
| C17:C12 | 1.392 |

| angle | value (degrees) |
| --- | --- |
| F1-C2-F3 | 106.2 |
| F1-C2-F4 | 108.2 |
| F1-C2-O5 | 112.9 |
| F3-C2-F4 | 108.3 |
| F3-C2-O5 | 112.5 |
| F4-C2-O5 | 108.5 |
| C2-O5-C6 | 115.4 |
| O5-C6-C7 | 108.7 |
| O5-C6-C11 | 108.0 |
| C7-C6-C11 | 112.1 |
| C6-C7-C8 | 122.5 |
| C7-C8-C9 | 123.6 |
| C8-C9-C10 | 111.8 |
| C9-C10-C11 | 109.7 |